Calculated forces (±0.2 kcal/mol/Å), one bond to hydrogen stretched or pressed. Atoms in the order of the SMILES, hydrogens last

molecule	bond	relaxed length (Å)	length (Å)	force on H, away from its neighbour (kcal/mol/Å)	energy above the relaxed shape (kcal/mol)
C[Si](C)(C)c1cccs1	C1–H11	1.092	0.960	146.6	8.4
C[S@@](=O)COCOCCCO	C6–H17	1.090	1.308	-89.2	12.0
C[S@@](=O)[C@@H](CCO)N=O	O7–H18	0.966	0.889	114.8	4.1
C=C[C@@H](C)C[C@@H](C=C)c1ccc(C#N)cc1	C3–H20	1.094	1.006	84.2	3.4